Conformers (calculated, isolated molecules, atoms numbered as in the SMILES, hydrogens last, machine-learned potential, ±0.004 eV):

COC/C=C\C=C\c1ccc(C)cc1

| conformer | shape | relative energy (eV) |
| --- | --- | --- |
| 1 | C1-O2-C3-C4 -72°; O2-C3-C4-C5 113°; C4-C5-C6-C7 -180°; C6-C7-C8-C9 178° | 0.000 |
| 2 | C1-O2-C3-C4 73°; O2-C3-C4-C5 -114°; C4-C5-C6-C7 179°; C6-C7-C8-C9 174° | 0.002 |
| 3 | C1-O2-C3-C4 176°; O2-C3-C4-C5 135°; C4-C5-C6-C7 179°; C6-C7-C8-C9 5° | 0.021 |
| 4 | C1-O2-C3-C4 -67°; O2-C3-C4-C5 -38°; C4-C5-C6-C7 179°; C6-C7-C8-C9 -176° | 0.024 |
| 5 | C1-O2-C3-C4 -179°; O2-C3-C4-C5 -3°; C4-C5-C6-C7 -179°; C6-C7-C8-C9 178° | 0.046 |

COC/C=C/C=C/c1ccc(N)cc1

| conformer | shape | relative energy (eV) |
| --- | --- | --- |
| 1 | C1-O2-C3-C4 -69°; O2-C3-C4-C5 121°; C4-C5-C6-C7 -180°; C6-C7-C8-C9 3°; C10-C11-N12-H26 -157° | 0.000 |
| 2 | C1-O2-C3-C4 -68°; O2-C3-C4-C5 122°; C4-C5-C6-C7 179°; C6-C7-C8-C9 175°; C10-C11-N12-H26 -157° | 0.001 |
| 3 | C1-O2-C3-C4 179°; O2-C3-C4-C5 0°; C4-C5-C6-C7 180°; C6-C7-C8-C9 178°; C10-C11-N12-H26 156° | 0.016 |
| 4 | C1-O2-C3-C4 176°; O2-C3-C4-C5 123°; C4-C5-C6-C7 -180°; C6-C7-C8-C9 -3°; C10-C11-N12-H26 157° | 0.019 |
| 5 | C1-O2-C3-C4 177°; O2-C3-C4-C5 124°; C4-C5-C6-C7 -180°; C6-C7-C8-C9 -176°; C10-C11-N12-H26 157° | 0.019 |

COC/C=C\C=C/c1ccc(N)cc1

| conformer | shape | relative energy (eV) |
| --- | --- | --- |
| 1 | C1-O2-C3-C4 -72°; O2-C3-C4-C5 118°; C4-C5-C6-C7 170°; C6-C7-C8-C9 147°; C10-C11-N12-H26 156° | 0.000 |
| 2 | C1-O2-C3-C4 -72°; O2-C3-C4-C5 117°; C4-C5-C6-C7 170°; C6-C7-C8-C9 146°; C10-C11-N12-H26 -27° | 0.001 |
| 3 | C1-O2-C3-C4 -72°; O2-C3-C4-C5 117°; C4-C5-C6-C7 -169°; C6-C7-C8-C9 -145°; C10-C11-N12-H26 27° | 0.009 |
| 4 | C1-O2-C3-C4 -178°; O2-C3-C4-C5 -147°; C4-C5-C6-C7 173°; C6-C7-C8-C9 -37°; C10-C11-N12-H26 -26° | 0.023 |
| 5 | C1-O2-C3-C4 178°; O2-C3-C4-C5 145°; C4-C5-C6-C7 48°; C6-C7-C8-C9 -144°; C10-C11-N12-H26 -27° | 0.071 |

COC/C=C\C=C\c1ccc(N)cc1

| conformer | shape | relative energy (eV) |
| --- | --- | --- |
| 1 | C1-O2-C3-C4 -72°; O2-C3-C4-C5 112°; C4-C5-C6-C7 -180°; C6-C7-C8-C9 1°; C10-C11-N12-H26 -157° | 0.000 |
| 2 | C1-O2-C3-C4 -72°; O2-C3-C4-C5 119°; C4-C5-C6-C7 -180°; C6-C7-C8-C9 179°; C10-C11-N12-H26 -156° | 0.000 |
| 3 | C1-O2-C3-C4 71°; O2-C3-C4-C5 -119°; C4-C5-C6-C7 180°; C6-C7-C8-C9 2°; C10-C11-N12-H26 158° | 0.001 |
| 4 | C1-O2-C3-C4 177°; O2-C3-C4-C5 138°; C4-C5-C6-C7 178°; C6-C7-C8-C9 -2°; C10-C11-N12-H26 157° | 0.022 |
| 5 | C1-O2-C3-C4 -66°; O2-C3-C4-C5 -41°; C4-C5-C6-C7 180°; C6-C7-C8-C9 -179°; C10-C11-N12-H26 26° | 0.028 |